Bond strengths, calculated (gas phase, 298.15 K, ±0.02 eV)

C=Cc1cc(C2CC2)n[nH]1

bond	radicals formed	bond dissociation enthalpy (eV)
C-C	[CH]=C + [c]1cc(C2CC2)n[nH]1	5.357
C-C	C=Cc1c[c]n[nH]1 + [CH]1CC1	5.147
C-H	[CH]=Cc1cc(C2CC2)n[nH]1 + [H]	4.810
C-H	C=[C]c1cc(C2CC2)n[nH]1 + [H]	4.531
C-H	C=Cc1[c]c(C2CC2)n[nH]1 + [H]	5.218
C-H	C=Cc1cc([C]2CC2)n[nH]1 + [H]	4.383
C-H	C=Cc1cc(C2[CH]C2)n[nH]1 + [H]	4.708
N-H	C=CC1=CC(C2CC2)=N[N]1 + [H]	4.174

C#Cc1cccc(C(=O)NCC#N)c1

bond	radicals formed	bond dissociation enthalpy (eV)
C-C	[C]#C + N#CCNC(=O)c1c[c]ccc1	6.061
C-C	C#Cc1c[c]ccc1 + N#CCN[C]=O	4.440
C-N	C#Cc1cccc([C]=O)c1 + N#CC[NH]	4.173
C-N	C#Cc1cccc(C([NH])=O)c1 + [CH2]C#N	3.630
C-C	C#Cc1cccc(C(=O)N[CH2])c1 + [C]#N	4.749
C-H	[C]#Cc1cccc(C(=O)NCC#N)c1 + [H]	5.706
C-H	C#Cc1[c]ccc(C(=O)NCC#N)c1 + [H]	4.957
C-H	C#Cc1c[c]cc(C(=O)NCC#N)c1 + [H]	4.913
C-H	C#Cc1cc[c]c(C(=O)NCC#N)c1 + [H]	4.835
N-H	C#Cc1cccc(C(=O)[N]CC#N)c1 + [H]	4.647
C-H	C#Cc1cccc(C(=O)N[CH]C#N)c1 + [H]	3.659
C-H	C#Cc1[c]c(C(=O)NCC#N)ccc1 + [H]	4.860

CC#CCSC(C)=O

bond	radicals formed	bond dissociation enthalpy (eV)
C-C	[CH3] + [C]#CCSC(C)=O	5.474
C-C	[C]#CC + [CH2]SC(C)=O	5.049
C-S	[CH2]C#CC + CC(=O)[S]	2.778
C-S	CC#CC[S] + C[C]=O	3.280
C-C	CC#CCS[C]=O + [CH3]	3.617
C-H	[CH2]C#CCSC(C)=O + [H]	3.945
C-H	CC#C[CH]SC(C)=O + [H]	3.651
C-H	[CH2]C(=O)SCC#CC + [H]	4.209

CCCOC(=O)c1cccc(OC)c1

bond	radicals formed	bond dissociation enthalpy (eV)
C-C	[CH3] + [CH2]COC(=O)c1cccc(OC)c1	3.945
C-C	[CH2]C + [CH2]OC(=O)c1cccc(OC)c1	3.865
C-O	[CH2]CC + COc1cccc(C([O])=O)c1	3.899
C-O	CCC[O] + COc1cccc([C]=O)c1	4.357
C-C	CCCO[C]=O + COc1c[c]ccc1	4.667
C-O	CCCOC(=O)c1c[c]ccc1 + C[O]	4.442
C-O	CCCOC(=O)c1cccc([O])c1 + [CH3]	2.880
C-H	[CH2]CCOC(=O)c1cccc(OC)c1 + [H]	4.416
C-H	C[CH]COC(=O)c1cccc(OC)c1 + [H]	4.330
C-H	CC[CH]OC(=O)c1cccc(OC)c1 + [H]	4.248
C-H	CCCOC(=O)c1[c]ccc(OC)c1 + [H]	4.968
C-H	CCCOC(=O)c1c[c]cc(OC)c1 + [H]	4.893
C-H	CCCOC(=O)c1cc[c]c(OC)c1 + [H]	4.918
C-H	[CH2]Oc1cccc(C(=O)OCCC)c1 + [H]	4.254
C-H	CCCOC(=O)c1[c]c(OC)ccc1 + [H]	4.935